Enthalpies of isomers (computed, gas phase, 298.15 K)

**C10H9N3O2S (±0.7 kcal/mol)**

isomer: enthalpy above the lowest of these (kcal/mol)
O=S(=O)(Nc1cnccn1)c1ccccc1: 0.0
O=S(=O)(Nc1ccccc1)c1ccncn1: 1.6
O=S(=O)(Nc1ccncc1)c1ccccn1: 1.7
O=S(=O)(Nc1ccccc1)c1cnccn1: 6.2
CSc1nc(/N=C/c2ccc(O)cc2)no1: 20.2
O/N=C/c1cc(NO)c2nccc(S)c2c1: 50.6

**C9H15NO3 (±0.2 kcal/mol)**

CC(=O)O[C@H]1C(=O)N[C@@H]1C(C)(C)C: 0.0
CC(=O)O[C@H]1C(=O)N[C@H]1C(C)(C)C: 1.8